## Calculated acidities (isolated molecules, 298.15 K, from a machine-learned potential, ±0.6 kcal/mol)

### COCC(=O)CNC(C)=O

| ion formed | atom | deprotonation enthalpy (kcal/mol) |
| --- | --- | --- |
| COCC(=O)[CH-]NC(C)=O | C | 350.3 |
| COCC(=O)C[N-]C(C)=O | N | 350.5 |
| CO[CH-]C(=O)CNC(C)=O | C | 353.1 |
| [CH2-]C(=O)NCC(=O)COC | C | 369.0 |

### CCN1CCC(OC)CC1=O

| ion formed | atom | deprotonation enthalpy (kcal/mol) |
| --- | --- | --- |
| CCN1CCC(OC)[CH-]C1=O | C | 368.0 |

### COc1cccc(C(=O)CC2CC2)c1

| ion formed | atom | deprotonation enthalpy (kcal/mol) |
| --- | --- | --- |
| COc1cccc(C(=O)[CH-]C2CC2)c1 | C | 357.9 |

### CC(C)(C)COC(=O)c1cccc(CO)c1

| ion formed | atom | deprotonation enthalpy (kcal/mol) |
| --- | --- | --- |
| CC(C)(C)COC(=O)c1cccc(C[O-])c1 | O | 364.3 |

### CC(=O)NCNc1cccc([N+](=O)[O-])c1

| ion formed | atom | deprotonation enthalpy (kcal/mol) |
| --- | --- | --- |
| CC(=O)[N-]CNc1cccc([N+](=O)[O-])c1 | N | 343.5 |
| CC(=O)NC[N-]c1cccc([N+](=O)[O-])c1 | N | 345.7 |
| [CH2-]C(=O)NCNc1cccc([N+](=O)[O-])c1 | C | 362.4 |

### CC(=O)Oc1cccc(C=CCCN)c1

| ion formed | atom | deprotonation enthalpy (kcal/mol) |
| --- | --- | --- |
| [CH2-]C(=O)Oc1cccc(C=CCCN)c1 | C | 356.0 |
| CC(=O)Oc1cccc(C=CCC[NH-])c1 | N | 390.0 |